Calculated bond dissociation enthalpies (gas phase, 298.15 K, ±1.7 kJ/mol)

NCC(N)O

bond: radicals formed, bond dissociation enthalpy (kJ/mol)
- C-C: [CH2]N + N[CH]O, 344
- C-N: NC[CH]O + amino radical ([NH2]), 367
- C-N: amino radical ([NH2]) + [CH2]C(N)O, 373
- C-H: NC[C](N)O + hydrogen atom ([H]), 389
- C-H: N[CH]C(N)O + hydrogen atom ([H]), 395
- C-O: N[CH]CN + hydroxyl radical ([OH]), 397
- N-H: [NH]CC(N)O + hydrogen atom ([H]), 419
- N-H: [NH]C(O)CN + hydrogen atom ([H]), 427
- O-H: NCC(N)[O] + hydrogen atom ([H]), 445

NCC(N)[N+](=O)[O-]

- C-N: N[CH]CN + O=[N+][O-], 249
- C-C: [CH2]N + N[CH][N+](=O)[O-], 297
- C-H: NC[C](N)[N+](=O)[O-] + hydrogen atom ([H]), 355
- C-N: amino radical ([NH2]) + [CH2]C(N)[N+](=O)[O-], 369
- C-N: NC[CH][N+](=O)[O-] + amino radical ([NH2]), 375
- C-H: N[CH]C(N)[N+](=O)[O-] + hydrogen atom ([H]), 388
- N-H: [NH]CC(N)[N+](=O)[O-] + hydrogen atom ([H]), 422
- N-H: [NH]C(CN)[N+](=O)[O-] + hydrogen atom ([H]), 437

NCCBr

- C-Br: [CH2]CN + bromine atom ([Br]), 302
- C-C: [CH2]N + [CH2]Br, 349
- C-N: amino radical ([NH2]) + [CH2]CBr, 353
- C-H: N[CH]CBr + hydrogen atom ([H]), 362
- C-H: NC[CH]Br + hydrogen atom ([H]), 415
- N-H: [NH]CCBr + hydrogen atom ([H]), 422